**Isomers (calculated, gas phase, 298.15 K)**

C13H22N2OSi (±3 kJ/mol)

isomer: relative enthalpy (kJ/mol)
- C[Si](C)(C)[C@H](N)C(=O)NCCc1ccccc1: 0.0
- Cc1nc2c(c([Si](C)(C)C)n1)OCCCCC2: 73.4
- CO/C(C[Si](C)(C)C)=N/Cc1ccc(N)cc1: 76.0
- CC(C)c1cccc(N[Si](C)(C)C)c1/C=N/O: 105.4
- C[Si](C)(C[C@H](O)c1ccnnc1)C1CCCC1: 190.7

C6H8BF3O3S (±1 kJ/mol)

- C=C[C@H](S/C=C\OC(F)(F)F)B(O)O: 0.0
- C=C[C@H](S/C=C/OC(F)(F)F)B(O)O: 1.7

C5H9NO (±0.7 kJ/mol)

- C=C[C@H]1N[C@H]1OC: 0.0
- C=C[C@H]1N[C@@H]1OC: 1.2

C9H14F2N2O2 (±3 kJ/mol)

- NC(=O)[C@]12NCC[C@H]1CCO[C@H]2C(F)F: 0.0
- COC(=O)[C@H]1C[C@]2(NN)C[C@@H]2[C@@H]1C(F)F: 171.9
- O=[N+]([O-])[C@H]1CNC[C@]2(C(F)F)CCC[C@H]12: 267.2

C9H17P (±0.8 kJ/mol)

- CP(C)[C@]12CCCC[C@H]1C2: 0.0
- CP(C)[C@]12CCCC[C@@H]1C2: 140.6

C2H6NO2P (±1.2 kJ/mol)

- NC(=O)C[P@H]O: 0.0
- NC[P@H]C(=O)O: 100.0
- CC[P@H][N+](=O)[O-]: 363.0

C7H5BrN14OS (±1.4 kJ/mol)

- O=C(NN/C(=N\c1nncc(Br)n1)c1nnsn1)Nc1nnn[nH]1: 0.0
- O=C(NN/C(=N/c1nncc(Br)n1)c1nnsn1)Nc1nnn[nH]1: 0.7

C12H12O5 (±1.1 kJ/mol)

- CC(=O)O[C@H](O)/C=C/C(=O)Oc1ccccc1: 0.0
- CC(=O)O[C@H](O)/C=C\C(=O)Oc1ccccc1: 6.4